**Conformers (computed, isolated molecules, atoms numbered as in the SMILES, hydrogens last, ±0.1 kcal/mol)**

**CS(=O)(=O)CCCOc1ccccc1**

conformer: shape | energy above the lowest (kcal/mol)
1: C1-S2-C5-C6 -90°; S2-C5-C6-C7 62°; C5-C6-C7-O8 53°; C6-C7-O8-C9 -176°; C7-O8-C9-C10 -3° | 0.00
2: C1-S2-C5-C6 175°; S2-C5-C6-C7 78°; C5-C6-C7-O8 62°; C6-C7-O8-C9 -179°; C7-O8-C9-C10 180° | 0.42
3: C1-S2-C5-C6 -69°; S2-C5-C6-C7 -179°; C5-C6-C7-O8 -62°; C6-C7-O8-C9 180°; C7-O8-C9-C10 -179° | 0.50
4: C1-S2-C5-C6 -73°; S2-C5-C6-C7 -83°; C5-C6-C7-O8 -65°; C6-C7-O8-C9 178°; C7-O8-C9-C10 0° | 1.17
5: C1-S2-C5-C6 -69°; S2-C5-C6-C7 -179°; C5-C6-C7-O8 60°; C6-C7-O8-C9 -178°; C7-O8-C9-C10 -1° | 1.22

**OB(O)CC#CS**

1: H8-O1-B2-O3 0°; O1-B2-O3-H9 -180°; O1-B2-C4-C5 177° | 0.00
2: H8-O1-B2-O3 -180°; O1-B2-O3-H9 0°; O1-B2-C4-C5 -7° | 0.01
3: H8-O1-B2-O3 -180°; O1-B2-O3-H9 180°; O1-B2-C4-C5 -177° | 2.65
4: H8-O1-B2-O3 -2°; O1-B2-O3-H9 2°; O1-B2-C4-C5 -89° | 5.86
5: H8-O1-B2-O3 -2°; O1-B2-O3-H9 2°; O1-B2-C4-C5 -72° | 5.91

**C#C[C@H]1C[C@H]2C[C@H](N(C)C)[C@H](C)C[C@H]2CO1**

1: C6-C7-N8-C9 56°; C2 on C3 equatorial; C6 on C5 equatorial; C13 on C14 axial; C4 on C5 axial; N8 on C7 equatorial; C12 on C11 axial; C15 on C14 equatorial | 0.00
2: C6-C7-N8-C9 -34°; C2 on C3 equatorial; C6 on C5 equatorial; C13 on C14 axial; C4 on C5 axial; N8 on C7 equatorial; C12 on C11 axial; C15 on C14 equatorial | 2.20